# Conformers, calculated (gas phase, atoms numbered as in the SMILES, hydrogens last, ±0.004 eV)

## CC#CC1=CCC[C@@H]1Br

conformer  shape                    relative energy (eV)
1          differs in other angles  0.000
2          differs in other angles  0.057

18
CC#CC1=CCC[C@@H]1Br conformer 1, 0.000 eV
C -3.3420 -0.5066 1.9858
C -2.1091 -0.3898 1.2156
C -1.0829 -0.3037 0.5830
C 0.1250 -0.1453 -0.1487
C 0.8170 -1.0944 -0.8009
C 2.0814 -0.5537 -1.4018
C 1.8526 0.9636 -1.3557
C 0.8445 1.1698 -0.2297
Br 1.7572 1.5083 1.4900
H -4.1516 0.0374 1.5027
H -3.6394 -1.5490 2.0802
H -3.2065 -0.0979 2.9855
H 0.5225 -2.1325 -0.8460
H 2.2590 -0.9156 -2.4138
H 2.9418 -0.8489 -0.7955
H 1.3737 1.2810 -2.2840
H 2.7593 1.5460 -1.2202
H 0.1974 2.0314 -0.3463

18
CC#CC1=CCC[C@@H]1Br conformer 2, 0.057 eV
C -0.7735 2.2148 -3.1309
C -0.5081 1.3213 -2.0099
C -0.2988 0.5795 -1.0791
C -0.0273 -0.2491 0.0421
C -0.3458 -1.5449 0.1858
C 0.1879 -2.1268 1.4621
C 0.5978 -0.8807 2.2678
C 0.7805 0.2225 1.2225
Br 0.1959 1.9656 1.8885
H -0.0690 2.0381 -3.9417
H -0.6827 3.2536 -2.8198
H -1.7802 2.0599 -3.5146
H -0.8734 -2.1201 -0.5610
H -0.5457 -2.7368 1.9880
H 1.0457 -2.7701 1.2504
H -0.2140 -0.5968 2.9344
H 1.4923 -1.0247 2.8690
H 1.8183 0.3947 0.9463

## CC#CC1=CCC[C@@H]1C(=O)OC

conformer  shape                                   relative energy (eV)
1          C7-C8-C9-O10 -24°; C8-C9-O11-C12 176°   0.000
2          C7-C8-C9-O10 -25°; C8-C9-O11-C12 176°   0.000
3          C7-C8-C9-O10 -29°; C8-C9-O11-C12 176°   0.001
4          C7-C8-C9-O10 132°; C8-C9-O11-C12 -179°  0.025

## CC#CC1=CCC[C@@H]1C(F)F

conformer  shape              relative energy (eV)
1          C7-C8-C9-F10 -49°  0.000
2          C7-C8-C9-F10 -55°  0.018
3          C7-C8-C9-F10 64°   0.057
4          C7-C8-C9-F10 173°  0.105